**Computed reaction energies (isolated molecules, 298.15 K, ±0.6 kcal/mol)**

reaction	type	ΔH (kcal/mol)	ΔG (kcal/mol)
O=Cc1ccc(O)o1 + O[N+](=O)[O-] ⇌ O=Cc1cc([N+](=O)[O-])c(O)o1 + O	nitration of the aromatic ring with nitric acid	-31.1	-29.2
C#CCCC(Br)SC + OO ⇌ C#CCCC(Br)S(C)=O + O	oxidation of the sulfur atom with hydrogen peroxide	-50.1	-48.5